# Calculated geometry (isolated molecules, Å, at the energy minimum)

25
C8H14O2S
H -1.242 -2.103 0.815
H 2.334 -2.225 -0.869
C -0.778 3.563 0.240
O 1.199 -3.319 1.495
H 0.794 -1.948 -1.701
H -0.466 4.056 1.159
H -1.942 1.787 -0.279
C 0.164 1.621 0.281
C -1.085 -3.040 0.290
H -1.494 -3.872 0.858
C -1.282 2.131 0.518
C 1.119 -0.674 0.012
H 0.212 2.802 -1.556
H -1.741 1.916 1.480
H -1.513 -3.017 -0.709
H 1.404 3.400 -0.385
C 0.355 0.330 -0.425
H 1.645 -0.589 0.955
C 0.426 2.938 -0.496
S 0.648 -3.360 0.171
C 1.285 -1.957 -0.729
H -1.426 4.232 -0.320
H -0.167 0.221 -1.374
H 0.719 1.626 1.220
O 0.832 -4.521 -0.649
SMILES: CS(=O)(=O)C/C=C/C1CCC1